**Deprotonation enthalpies (computed, gas phase, 298.15 K, from a machine-learned potential, ±0.6 kcal/mol)**

C=NOC(=O)Cc1ccc(N)cc1

| ion formed | atom | deprotonation enthalpy (kcal/mol) |
| --- | --- | --- |
| C=NOC(=O)[CH-]c1ccc(N)cc1 | C | 352.1 |
| C=NOC(=O)Cc1ccc([NH-])cc1 | N | 362.3 |

CC(=O)CC(NC(C)=O)OC(C)=O

| ion formed | atom | deprotonation enthalpy (kcal/mol) |
| --- | --- | --- |
| CC(=O)[CH-]C(NC(C)=O)OC(C)=O | C | 344.0 |
| CC(=O)CC([N-]C(C)=O)OC(C)=O | N | 347.1 |
| [CH2-]C(=O)CC(NC(C)=O)OC(C)=O | C | 349.4 |
| [CH2-]C(=O)OC(CC(C)=O)NC(C)=O | C | 357.6 |
| [CH2-]C(=O)NC(CC(C)=O)OC(C)=O | C | 368.3 |

CC(=O)OC1CCCC1CN

| ion formed | atom | deprotonation enthalpy (kcal/mol) |
| --- | --- | --- |
| [CH2-]C(=O)OC1CCCC1CN | C | 366.1 |
| CC(=O)OC1CCCC1C[NH-] | N | 391.1 |

COC1(S(C)(=O)=O)CCCCC(C=O)N1

| ion formed | atom | deprotonation enthalpy (kcal/mol) |
| --- | --- | --- |
| COC1(S(C)(=O)=O)CCCC[C-](C=O)N1 | C | 347.5 |
| COC1(S(C)(=O)=O)CCCCC(C=O)[N-]1 | N | 357.5 |
| [CH2-]S(=O)(=O)C1(OC)CCCCC(C=O)N1 | C | 362.0 |

CC(=O)OC(C)CP(C)C

| ion formed | atom | deprotonation enthalpy (kcal/mol) |
| --- | --- | --- |
| [CH2-]C(=O)OC(C)CP(C)C | C | 368.1 |

C=CCC(=O)N(C)CC#N

| ion formed | atom | deprotonation enthalpy (kcal/mol) |
| --- | --- | --- |
| C=C[CH-]C(=O)N(C)CC#N | C | 349.7 |
| C=CCC(=O)N(C)[CH-]C#N | C | 356.1 |

COC(=O)c1ccnc(NC(C)=O)n1

| ion formed | atom | deprotonation enthalpy (kcal/mol) |
| --- | --- | --- |
| COC(=O)c1ccnc([N-]C(C)=O)n1 | N | 346.8 |
| [CH2-]C(=O)Nc1nccc(C(=O)OC)n1 | C | 363.9 |